Reaction enthalpies from bond strengths, calculated (isolated molecules, 298.15 K, bond dissociation enthalpies in kcal/mol, ±0.6 kcal/mol)

CC(=O)Oc1cc(C(C)=O)nc(C)n1 + ClCl -> CC(=O)Oc1cc(C(C)=O)nc(CCl)n1 + Cl: ΔH -25.0 kcal/mol
  broken: C-H in CC(=O)Oc1cc(C(C)=O)nc(C)n1 92.4, Cl-Cl in ClCl 57.8
  formed: C-Cl in CC(=O)Oc1cc(C(C)=O)nc(CCl)n1 72.2, H-Cl in Cl 103.0